## Conformers of CS(=O)(=O)C[C@@H](O)CS, computed (gas phase, atoms numbered as in the SMILES, hydrogens last, machine-learned potential, ±0.004 eV)

conformer: shape | ΔE (eV)
1: C1-S2-C5-C6 -73°; S2-C5-C6-O7 72°; C5-C6-O7-H16 171°; C5-C6-C8-S9 -175°; C6-C8-S9-H19 -68° | 0.000
2: C1-S2-C5-C6 -168°; S2-C5-C6-O7 74°; C5-C6-O7-H16 -56°; C5-C6-C8-S9 64°; C6-C8-S9-H19 63°; hydrogen bond O7-H···O3 2.03 Å | 0.011
3: C1-S2-C5-C6 -167°; S2-C5-C6-O7 74°; C5-C6-O7-H16 -59°; C5-C6-C8-S9 176°; C6-C8-S9-H19 55°; hydrogen bond O7-H···O3 2.03 Å | 0.027
4: C1-S2-C5-C6 -166°; S2-C5-C6-O7 72°; C5-C6-O7-H16 -55°; C5-C6-C8-S9 68°; C6-C8-S9-H19 -85°; hydrogen bond O7-H···O3 2.00 Å | 0.061
5: C1-S2-C5-C6 -167°; S2-C5-C6-O7 170°; C5-C6-O7-H16 172°; C5-C6-C8-S9 -175°; C6-C8-S9-H19 -70° | 0.066